Reaction energies, calculated (isolated molecules, 298.15 K, machine-learned potential, ±0.6 kcal/mol)

reaction,type,ΔH (kcal/mol)
NC(=O)CC(=O)CF + [H][H] ⇌ NC(=O)CC(O)CF,reverse of the loss of hydrogen from the alcohol,-19.9
NC(=O)CC(O)C(F)Cl + Cl ⇌ NC(=O)CC(O)CF + ClCl,reverse of the chlorination of a saturated carbon,30.6